**Computed reaction thermochemistry (gas phase, 298.15 K, machine-learned potential, ±2 kJ/mol)**

reaction,reaction enthalpy (kJ/mol)
NCC1(Br)C(Br)C1C(F)(F)F → NCC1=CC1C(F)(F)F + BrBr (bromine),175
NCC1(Br)CC1C(F)(F)F → NCC1=CC1C(F)(F)F + Br (hydrogen bromide),151
NCC1C(O)C1C(F)(F)F → NCC1=CC1C(F)(F)F + O (water),131
CC1C=C1CN + FC(F)F (fluoroform) → NCC1=CC1C(F)(F)F + C (methane),-45
NCC1(O)CC1C(F)(F)F → NCC1=CC1C(F)(F)F + O (water),144
NCC1C(Cl)C1C(F)(F)F → NCC1=CC1C(F)(F)F + Cl (hydrogen chloride),140
NC(Cl)C1=CC1C(F)(F)F + Cl (hydrogen chloride) → NCC1=CC1C(F)(F)F + ClCl (chlorine),134
NCC1C(Br)C1C(F)(F)F → NCC1=CC1C(F)(F)F + Br (hydrogen bromide),143
CNC(=O)C(C)C1CC1 + O (water) → CC(C(=O)O)C1CC1 + CN (methylamine),29
CC(C)C(C)C(=O)O → CC(C(=O)O)C1CC1 + [H][H] (hydrogen),156
CCC1CC1 (ethylcyclopropane) + O=C=O (carbon dioxide) → CC(C(=O)O)C1CC1,25
CCCC(C)C(=O)O → CC(C(=O)O)C1CC1 + [H][H] (hydrogen),153
CC(C)C1CC1 (isopropylcyclopropane) + O=CO (formic acid) → CC(C(=O)O)C1CC1 + C (methane),-36
O=C(O)C(CCl)C1CC1 + Cl (hydrogen chloride) → CC(C(=O)O)C1CC1 + ClCl (chlorine),118
CC(Cl)(C(=O)O)C1CC1 + Cl (hydrogen chloride) → CC(C(=O)O)C1CC1 + ClCl (chlorine),115
CC (ethane) + O=C(O)CC1CC1 (carboxymethylcyclopropane) → CC(C(=O)O)C1CC1 + C (methane),-16
[SiH3]CC(Cl)CC1CC1 → [SiH3]CC=CC1CC1 + Cl (hydrogen chloride),60
[SiH3]CCC(Cl)C1CC1 → [SiH3]CC=CC1CC1 + Cl (hydrogen chloride),62
OC(C[SiH3])CC1CC1 → [SiH3]CC=CC1CC1 + O (water),42
OC(CC[SiH3])C1CC1 → [SiH3]CC=CC1CC1 + O (water),39
[SiH3]CCCC1CC1 → [SiH3]CC=CC1CC1 + [H][H] (hydrogen),111
[SiH3]CCC(Br)C1CC1 → [SiH3]CC=CC1CC1 + Br (hydrogen bromide),71
[SiH3]CC=CC1(Cl)CC1 + Cl (hydrogen chloride) → [SiH3]CC=CC1CC1 + ClCl (chlorine),118
[SiH3]C(Cl)C=CC1CC1 + Cl (hydrogen chloride) → [SiH3]CC=CC1CC1 + ClCl (chlorine),108
CS(=O)(=O)C(=O)O + O (water) → CS(=O)(=O)C=O + OO (hydrogen peroxide),353
O=CS(=O)(=O)CCl + Cl (hydrogen chloride) → CS(=O)(=O)C=O + ClCl (chlorine),87